Calculated isomers (gas phase, 298.15 K):

C7H10O2 (±0.19 kcal/mol)

| isomer | ΔH relative to the lowest isomer listed (kcal/mol) |
| --- | --- |
| C=CCCC(=O)/C=C/O | 8.3 |
| C=CCCC(=O)/C=C\O | 0.0 |

C7H14O5 (±0.2 kcal/mol)

| isomer | ΔH relative to the lowest isomer listed (kcal/mol) |
| --- | --- |
| COCC[C@H](O)[C@H](O)C(=O)OC | 0.0 |
| COCC[C@H](O)[C@@H](O)C(=O)OC | 0.2 |

C17H20N2O (±0.9 kcal/mol)

| isomer | ΔH relative to the lowest isomer listed (kcal/mol) |
| --- | --- |
| C#Cc1ncccc1/C=C/[C@H]1CC[C@@H]2CNCC[C@H]2O1 | 61.1 |
| c1cc2ccc3c(c2nc1O[C@H]1CN1)CCCCCC3 | 21.5 |
| OCc1ccnc(CCC[C@H]2CCc3ccncc32)c1 | 0.0 |

C10H16O (±0.2 kcal/mol)

| isomer | ΔH relative to the lowest isomer listed (kcal/mol) |
| --- | --- |
| CC(=O)C[C@H]1C[C@@H]1C1CCC1 | 0.0 |
| CC(=O)C[C@H]1C[C@H]1C1CCC1 | 0.9 |

C10H16BrNSi (±0.6 kcal/mol)

| isomer | ΔH relative to the lowest isomer listed (kcal/mol) |
| --- | --- |
| C[Si](C)(C)C[C@H](Br)c1ccncc1 | 0.0 |
| C[Si](C)(C)[C@H](Br)Cc1ccncc1 | 0.5 |

C10H8ClNO (±0.6 kcal/mol)

| isomer | ΔH relative to the lowest isomer listed (kcal/mol) |
| --- | --- |
| N#C[C@H](C=O)Cc1ccc(Cl)cc1 | 2.9 |
| C=C/C=C(\Cl)C(=O)c1ccncc1 | 20.3 |
| N#Cc1ccc(C[C@H](Cl)C=O)cc1 | 0.0 |
| C=C/C=C(/C(=O)Cl)c1ccncc1 | 12.3 |